Calculated conformers (isolated molecules, atoms numbered as in the SMILES, hydrogens last, machine-learned potential, ±0.1 kcal/mol)

C=C[C@@H](NC(C)=O)S/C=C\[N+](=O)[O-]:

conformer: shape, ΔE (kcal/mol)
1: C1-C2-C3-N4 123°; C2-C3-N4-C5 -138°; C3-N4-C5-C6 180°; C2-C3-S8-C9 174°; C3-S8-C9-C10 177°, 0.00
2: C1-C2-C3-N4 1°; C2-C3-N4-C5 -142°; C3-N4-C5-C6 -172°; C2-C3-S8-C9 -55°; C3-S8-C9-C10 -176°, 1.55
3: C1-C2-C3-N4 124°; C2-C3-N4-C5 -139°; C3-N4-C5-C6 -180°; C2-C3-S8-C9 62°; C3-S8-C9-C10 180°, 1.68
4: C1-C2-C3-N4 5°; C2-C3-N4-C5 -143°; C3-N4-C5-C6 -170°; C2-C3-S8-C9 177°; C3-S8-C9-C10 112°, 5.56

O=C(/C=C/[SiH3])OCc1ccc(F)cc1:

1: O1-C2-C3-C4 -1°; O1-C2-O6-C7 2°; C2-O6-C7-C8 83°; O6-C7-C8-C9 78°, 0.00
2: O1-C2-C3-C4 2°; O1-C2-O6-C7 2°; C2-O6-C7-C8 86°; O6-C7-C8-C9 85°, 0.01
3: O1-C2-C3-C4 -178°; O1-C2-O6-C7 3°; C2-O6-C7-C8 84°; O6-C7-C8-C9 -97°, 0.59
4: O1-C2-C3-C4 -1°; O1-C2-O6-C7 0°; C2-O6-C7-C8 -180°; O6-C7-C8-C9 90°, 0.75
5: O1-C2-C3-C4 -1°; O1-C2-O6-C7 -1°; C2-O6-C7-C8 179°; O6-C7-C8-C9 69°, 0.81

O=C(/C=C\[SiH3])OCc1ccc(F)cc1:

1: O1-C2-C3-C4 0°; O1-C2-O6-C7 2°; C2-O6-C7-C8 84°; O6-C7-C8-C9 80°, 0.00
2: O1-C2-C3-C4 0°; O1-C2-O6-C7 0°; C2-O6-C7-C8 180°; O6-C7-C8-C9 90°, 0.79
3: O1-C2-C3-C4 0°; O1-C2-O6-C7 1°; C2-O6-C7-C8 179°; O6-C7-C8-C9 110°, 0.86
4: O1-C2-C3-C4 -178°; O1-C2-O6-C7 3°; C2-O6-C7-C8 84°; O6-C7-C8-C9 -97°, 1.41
5: O1-C2-C3-C4 -170°; O1-C2-O6-C7 5°; C2-O6-C7-C8 87°; O6-C7-C8-C9 86°, 1.46